Relaxed molecules, computed positions (Å). Atoms in no particular order

atom x y z
H1 1.359 3.496 -1.287
H2 -2.714 -1.919 -0.572
C3 0.326 0.969 1.445
C4 1.064 2.785 -0.531
H5 2.067 -1.701 -0.152
H6 1.731 -3.058 0.940
C7 -0.563 1.221 0.392
C8 -0.168 2.144 -0.585
H9 -2.483 -0.811 -1.909
C10 1.563 1.601 1.520
H11 1.563 -3.244 -0.828
C12 -0.659 -1.651 -1.156
H13 -0.647 -2.498 -1.849
H14 -2.671 -0.068 1.587
C15 -2.073 -1.119 -0.947
C16 1.920 2.502 0.526
O17 -0.578 -2.056 1.185
H18 0.056 0.260 2.217
H19 -0.836 2.380 -1.405
H20 -0.012 -0.893 -1.607
Si21 -2.204 0.334 0.249
C22 1.430 -2.571 0.019
H23 -3.173 1.302 -0.318
C24 0.005 -2.102 0.122
Cl25 3.459 3.292 0.607
H26 2.241 1.404 2.336

Bonds of each atom but hydrogen, with their lengths:
C3: C7 1.401, C10 1.391, H18 1.082
C4: H1 1.079, C8 1.390, C16 1.389
C7: C3 1.401, C8 1.401, Si21 1.871
C8: C4 1.390, C7 1.401, H19 1.084
C10: C3 1.391, C16 1.388, H26 1.079
C12: H13 1.094, C15 1.525, H20 1.094, C24 1.509
C15: H2 1.092, H9 1.090, C12 1.525, Si21 1.886
C16: C4 1.389, C10 1.388, Cl25 1.732
O17: C24 1.213
Si21: C7 1.871, H14 1.473, C15 1.886, H23 1.482
C22: H5 1.092, H6 1.084, H11 1.090, C24 1.504
C24: C12 1.509, O17 1.213, C22 1.504
Cl25: C16 1.732

Double bond: O17=C24
Aromatic bonds: C3:C7, C3:C10, C4:C8, C4:C16, C7:C8, C10:C16

SMILES: CC(=O)CC[SiH2]c1ccc(Cl)cc1

Atoms in the order of the SMILES: C22, C24, O17, C12, C15, Si21, C7, C8, C4, C16, Cl25, C10, C3

---

atom x y z
H1 1.039 3.504 -3.037
H2 1.298 0.114 1.244
O3 -2.275 3.605 0.455
C4 0.727 -3.206 1.705
H5 1.369 1.068 -3.436
C6 0.616 2.769 -2.367
C7 -0.496 -0.933 0.719
H8 1.205 -4.095 2.090
O9 -0.812 2.657 1.761
H10 -1.104 -4.211 1.213
H11 -2.200 -2.157 0.326
N12 -0.078 3.247 -1.332
C13 -0.582 2.367 -0.498
C14 0.801 1.409 -2.584
C15 -0.572 -3.271 1.212
C16 -0.485 0.985 -0.619
O17 -1.158 0.196 0.259
C18 1.405 -1.991 1.713
C19 0.795 -0.843 1.222
C20 0.237 0.498 -1.702
N21 -1.290 2.924 0.668
H22 0.344 -0.569 -1.840
C23 -1.192 -2.131 0.713
H24 2.407 -1.931 2.112

Bonds of each atom but hydrogen, with their lengths:
O3: N21 1.216
C4: H8 1.080, C15 1.391, C18 1.391
C6: H1 1.081, N12 1.335, C14 1.390
C7: O17 1.387, C19 1.388, C23 1.386
O9: N21 1.222
N12: C6 1.335, C13 1.313
C13: N12 1.313, C16 1.391, N21 1.473
C14: H5 1.079, C6 1.390, C20 1.388
C15: C4 1.391, H10 1.080, C23 1.390
C16: C13 1.391, O17 1.359, C20 1.390
O17: C7 1.387, C16 1.359
C18: C4 1.391, C19 1.390, H24 1.080
C19: H2 1.081, C7 1.388, C18 1.390
C20: C14 1.388, C16 1.390, H22 1.081
N21: O3 1.216, O9 1.222, C13 1.473
C23: C7 1.386, H11 1.080, C15 1.390

Double bond: O3=N21
Aromatic bonds: C4:C15, C4:C18, C6:N12, C6:C14, C7:C19, C7:C23, N12:C13, C13:C16, C14:C20, C15:C23, C16:C20, C18:C19

SMILES: O=[N+]([O-])c1ncccc1Oc1ccccc1

Atoms in the order of the SMILES: O3, N21, O9, C13, N12, C6, C14, C20, C16, O17, C7, C19, C18, C4, C15, C23

---

atom x y z
H1 0.957 -2.519 -2.905
O2 1.293 3.473 0.685
C3 -0.618 4.896 -0.411
O4 -0.810 3.508 -0.119
C5 0.354 -1.562 -1.085
H6 -0.362 5.441 0.493
C7 -1.032 0.664 0.489
C8 -0.342 -0.538 1.107
H9 -1.563 5.242 -0.814
C10 0.006 1.487 0.703
H11 -0.236 -5.123 0.277
H12 1.764 0.158 0.768
H13 0.583 -4.808 -2.038
H14 -2.005 0.794 0.038
C15 0.878 0.432 1.336
H16 -0.671 -3.162 1.712
H17 0.179 5.022 -1.139
C18 0.255 2.908 0.436
C19 -0.069 -4.127 -0.108
H20 0.515 -0.564 -1.470
C21 0.391 -3.950 -1.407
C22 0.601 -2.664 -1.894
H23 1.148 0.600 2.378
C24 -0.314 -3.021 0.700
H25 -0.799 -0.857 2.044
C26 -0.105 -1.729 0.224

Bonds of each atom but hydrogen, with their lengths:
O2: C18 1.208
C3: O4 1.431, H6 1.086, H9 1.084, H17 1.087
O4: C3 1.431, C18 1.342
C5: H20 1.082, C22 1.389, C26 1.397
C7: C8 1.518, C10 1.342, H14 1.080
C8: C7 1.518, C15 1.575, H25 1.090, C26 1.501
C10: C7 1.342, C15 1.508, C18 1.467
C15: C8 1.575, C10 1.508, H12 1.088, H23 1.089
C18: O2 1.208, O4 1.342, C10 1.467
C19: H11 1.081, C21 1.389, C24 1.391
C21: H13 1.082, C19 1.389, C22 1.391
C22: H1 1.082, C5 1.389, C21 1.391
C24: H16 1.082, C19 1.391, C26 1.393
C26: C5 1.397, C8 1.501, C24 1.393

Double bonds: O2=C18, C7=C10
Aromatic bonds: C5:C22, C5:C26, C19:C21, C19:C24, C21:C22, C24:C26

SMILES: COC(=O)C1=C[C@@H](c2ccccc2)C1

Atoms in the order of the SMILES: C3, O4, C18, O2, C10, C7, C8, C26, C5, C22, C21, C19, C24, C15

---

atom x y z
C1 -0.487 -0.376 0.322
C2 1.794 -0.263 -0.965
H3 -0.406 1.703 -1.882
H4 -3.805 0.153 1.248
C5 2.991 -0.540 1.386
C6 1.675 1.188 -1.520
H7 -0.175 -0.968 -1.722
C8 2.452 -0.421 0.315
H9 -0.030 0.284 1.063
H10 -2.357 0.362 2.267
N11 0.314 1.097 -1.526
C12 -1.952 -0.014 0.201
O13 -2.412 0.406 -0.839
H14 -0.398 -1.389 0.723
H15 2.227 -0.926 -1.712
C16 -2.793 -0.192 1.436
H17 -2.808 -1.244 1.722
H18 3.484 -0.640 2.321
C19 0.231 -0.262 -0.999
O20 2.452 2.043 -1.838

Bonds of each atom but hydrogen, with their lengths:
C1: H9 1.092, C12 1.514, H14 1.093, C19 1.508
C2: C6 1.558, C8 1.448, H15 1.089, C19 1.563
C5: C8 1.205, H18 1.062
C6: C2 1.558, N11 1.364, O20 1.198
C8: C2 1.448, C5 1.205
N11: H3 1.006, C6 1.364, C19 1.460
C12: C1 1.514, O13 1.212, C16 1.505
O13: C12 1.212
C16: H4 1.086, H10 1.090, C12 1.505, H17 1.090
C19: C1 1.508, C2 1.563, H7 1.089, N11 1.460
O20: C6 1.198

Double bonds: C6=O20, C12=O13
Triple bond: C5#C8

SMILES: C#C[C@@H]1C(=O)N[C@@H]1CC(C)=O

Atoms in the order of the SMILES: C5, C8, C2, C6, O20, N11, C19, C1, C12, C16, O13

---

atom x y z
H1 -2.383 0.034 1.747
S2 -0.505 -1.423 0.163
H3 -0.527 -3.088 -2.226
C4 0.325 -1.350 -1.375
H5 0.767 -2.222 -3.229
C6 -0.576 0.351 0.596
H7 -1.091 0.868 -0.214
H8 -1.480 1.496 2.176
H9 0.741 2.282 -0.837
H10 -0.892 -0.090 2.688
C11 0.797 0.909 0.761
H12 2.313 2.237 0.137
H13 1.028 -0.533 -1.487
C14 1.314 1.857 -0.021
H15 1.384 0.488 1.569
C16 0.173 -2.270 -2.329
C17 -1.387 0.452 1.881

Bonds of each atom but hydrogen, with their lengths:
S2: C4 1.749, C6 1.827
C4: S2 1.749, H13 1.084, C16 1.334
C6: S2 1.827, H7 1.090, C11 1.491, C17 1.523
C11: C6 1.491, C14 1.333, H15 1.084
C14: H9 1.084, C11 1.333, H12 1.080
C16: H3 1.082, C4 1.334, H5 1.079
C17: H1 1.088, C6 1.523, H8 1.089, H10 1.091

Double bonds: C4=C16, C11=C14

SMILES: C=CS[C@@H](C)C=C

Atoms in the order of the SMILES: C16, C4, S2, C6, C17, C11, C14

---

atom x y z
C1 0.594 -0.053 1.252
C2 -0.142 2.143 0.093
H3 -0.081 2.957 -1.887
H4 -1.504 -3.344 0.970
O5 0.169 -1.407 1.350
C6 -0.097 -1.982 0.169
O7 0.082 -1.427 -0.891
C8 -0.536 0.825 0.735
H9 -0.857 -3.790 -0.631
C10 -0.201 1.979 -1.425
O11 0.884 1.185 -1.867
O12 1.145 2.560 0.494
H13 0.129 -3.981 0.838
C14 -0.620 -3.371 0.339
H15 -1.164 1.558 -1.716
H16 -0.870 2.891 0.409
O17 -1.688 0.470 0.785
H18 0.672 0.258 -1.690
H19 1.465 0.030 0.606
H20 0.870 0.259 2.256
H21 1.751 2.242 -0.187

Bonds of each atom but hydrogen, with their lengths:
C1: O5 1.423, C8 1.522, H19 1.088, H20 1.087
C2: C8 1.518, C10 1.528, O12 1.411, H16 1.091
O5: C1 1.423, C6 1.340
C6: O5 1.340, O7 1.210, C14 1.494
O7: C6 1.210
C8: C1 1.522, C2 1.518, O17 1.206
C10: C2 1.528, H3 1.088, O11 1.415, H15 1.091
O11: C10 1.415, H18 0.967
O12: C2 1.411, H21 0.965
C14: H4 1.086, C6 1.494, H9 1.083, H13 1.087
O17: C8 1.206

Double bonds: C6=O7, C8=O17

SMILES: CC(=O)OCC(=O)[C@@H](O)CO

Atoms in the order of the SMILES: C14, C6, O7, O5, C1, C8, O17, C2, O12, C10, O11